# Conformers (computed, isolated molecules, atoms numbered as in the SMILES, hydrogens last, ±0.004 eV)

## NC(=O)[C@@H]1CC[C@@H](Br)C1

conformer  shape                                  energy above the lowest (eV)
1          H10-N1-C2-O3 -180°; N1-C2-C4-C5 -116°  0.000
2          H10-N1-C2-O3 2°; N1-C2-C4-C5 -138°     0.050
3          H10-N1-C2-O3 178°; N1-C2-C4-C5 -110°   0.054
4          H10-N1-C2-O3 166°; N1-C2-C4-C5 43°     0.130
5          H10-N1-C2-O3 -166°; N1-C2-C4-C5 89°    0.161

## NC(=O)[C@@H]1CC[C@H](Br)C1

conformer  shape                                  energy above the lowest (eV)
1          H10-N1-C2-O3 171°; N1-C2-C4-C5 74°     0.000
2          H10-N1-C2-O3 -179°; N1-C2-C4-C5 -114°  0.039
3          H10-N1-C2-O3 -9°; N1-C2-C4-C5 -42°     0.048
4          H10-N1-C2-O3 7°; N1-C2-C4-C5 104°      0.071
5          H10-N1-C2-O3 12°; N1-C2-C4-C5 180°     0.102

## C#CCO[C@@H]1C[C@@H](C(C)=O)[C@]2(S)C[C@@](NN)(NCN)N[C@H]2O1

conformer  shape                                                                                                                                                                                                                                       energy above the lowest (eV)
1          C2-C3-O4-C5 179°; C3-O4-C5-C6 -174°; C6-C7-C8-C9 -46°; C7-C11-S12-H33 -70°; C13-C14-N15-N16 -54°; O4 on C5 axial; C8 on C7 equatorial; S12 on C11 axial; C13 on C11 equatorial; N20 on C21 equatorial                                       0.000
2          C2-C3-O4-C5 177°; C3-O4-C5-C6 -176°; C6-C7-C8-C9 -40°; C7-C11-S12-H33 88°; C13-C14-N15-N16 -163°; O4 on C5 axial; C8 on C7 equatorial; S12 on C11 axial; C13 on C11 equatorial; N20 on C21 equatorial; hydrogen bond N16-H···N20 2.25 Å     0.003
3          C2-C3-O4-C5 68°; C3-O4-C5-C6 -175°; C6-C7-C8-C9 175°; C7-C11-S12-H33 -161°; C13-C14-N15-N16 -68°; O4 on C5 axial; C8 on C7 equatorial; S12 on C11 axial; C13 on C11 equatorial; N20 on C21 equatorial; hydrogen bond N20-H···N19 2.16 Å     0.005
4          C2-C3-O4-C5 -95°; C3-O4-C5-C6 -180°; C6-C7-C8-C9 177°; C7-C11-S12-H33 153°; C13-C14-N15-N16 57°; O4 on C5 axial; C8 on C7 equatorial; S12 on C11 axial; C13 on C11 equatorial; N20 on C21 equatorial                                        0.067
5          C2-C3-O4-C5 -179°; C3-O4-C5-C6 -175°; C6-C7-C8-C9 -164°; C7-C11-S12-H33 -74°; C13-C14-N15-N16 -176°; O4 on C5 axial; C8 on C7 equatorial; S12 on C11 axial; C13 on C11 equatorial; N20 on C21 equatorial; hydrogen bond N20-H···N19 2.06 Å  0.138